Effects of one substituent (calculated, gas phase, 298.15 K, ±0.02 eV):

**Bond dissociation enthalpy**

substituent	molecule	product	bond dissociation enthalpy (eV)
isopropyl	CC(C)c1ccc(-c2ccccc2)cc1	CC(C)c1c[c]c(-c2ccccc2)cc1 + [H]	4.872
mercapto	Sc1ccc(-c2ccccc2)cc1	Sc1c[c]c(-c2ccccc2)cc1 + [H]	4.877
H	c1ccc(-c2ccccc2)cc1 (biphenyl)	[c]1ccccc1-c1ccccc1 + [H]	4.880
acetoxy	CC(=O)Oc1ccc(-c2ccccc2)cc1	CC(=O)Oc1c[c]c(-c2ccccc2)cc1 + [H]	4.889
methoxycarbonyl	COC(=O)c1ccc(-c2ccccc2)cc1	COC(=O)c1c[c]c(-c2ccccc2)cc1 + [H]	4.892

**Deprotonation enthalpy**

substituent	molecule	product	deprotonation enthalpy (eV)
nitro	N#CCOC[N+](=O)[O-]	N#CCO[CH-][N+](=O)[O-]	14.979
acetyl	CC(=O)COCC#N	CC(=O)[CH-]OCC#N	15.305
methylsulfonyl	CS(=O)(=O)COCC#N	CS(=O)(=O)[CH-]OCC#N	15.455
methoxycarbonyl	COC(=O)COCC#N	COC(=O)[CH-]OCC#N	15.640
carbamoyl	N#CCOCC(N)=O	N#CCO[CH-]C(N)=O	15.798